Bond dissociation enthalpy by substituent (calculated, isolated molecules, 298.15 K, from a machine-learned potential, ±0.5 kcal/mol):

substituent,molecule,product,bond dissociation enthalpy (kcal/mol)
formyl,CN(CC=O)C(=O)CC(N)=O,[CH3] + NC(=O)CC(=O)[N]CC=O,90.8
mercapto,CN(CS)C(=O)CC(N)=O,[CH3] + NC(=O)CC(=O)[N]CS,91.1
ethynyl,C#CCN(C)C(=O)CC(N)=O,C#CC[N]C(=O)CC(N)=O + [CH3],91.8
isopropyl,CC(C)CN(C)C(=O)CC(N)=O,CC(C)C[N]C(=O)CC(N)=O + [CH3],90.4
hydroxy,CN(CO)C(=O)CC(N)=O,[CH3] + NC(=O)CC(=O)[N]CO,93.9
hydroxymethyl,CN(CCO)C(=O)CC(N)=O,[CH3] + NC(=O)CC(=O)[N]CCO,91.5
dimethylamino,CN(C)CN(C)C(=O)CC(N)=O,CN(C)C[N]C(=O)CC(N)=O + [CH3],90.2
acetoxy,CC(=O)OCN(C)C(=O)CC(N)=O,CC(=O)OC[N]C(=O)CC(N)=O + [CH3],91.7

substituent,molecule,product,bond dissociation enthalpy (kcal/mol)
methylsulfonyl,CC(CCBr)S(C)(=O)=O,[CH2]C(CCBr)S(C)(=O)=O + [H],101.0
bromo,CC(Br)CCBr,[CH2]C(Br)CCBr + [H],100.0
methyl,CC(C)CCBr,[CH2]C(C)CCBr + [H],101.8
aminomethyl,CC(CN)CCBr,[CH2]C(CN)CCBr + [H],101.5
trifluoromethyl,CC(CCBr)C(F)(F)F,[CH2]C(CCBr)C(F)(F)F + [H],102.7
acetoxy,CC(=O)OC(C)CCBr,[CH2]C(CCBr)OC(C)=O + [H],103.0
methylthio,CSC(C)CCBr,[CH2]C(CCBr)SC + [H],100.8
nitro,CC(CCBr)[N+](=O)[O-],[CH2]C(CCBr)[N+](=O)[O-] + [H],103.1

substituent,molecule,product,bond dissociation enthalpy (kcal/mol)
H,C=CCC(C)C,C=C[CH]C(C)C + [H],85.8
vinyl,C=CCC(C)(C)C=C,C=C[CH]C(C)(C)C=C + [H],88.0
mercapto,C=CCC(C)(C)S,C=C[CH]C(C)(C)S + [H],85.3
ethynyl,C#CC(C)(C)CC=C,C#CC(C)(C)[CH]C=C + [H],88.5
isopropyl,C=CCC(C)(C)C(C)C,C=C[CH]C(C)(C)C(C)C + [H],87.8
hydroxy,C=CCC(C)(C)O,C=C[CH]C(C)(C)O + [H],88.4
amino,C=CCC(C)(C)N,C=C[CH]C(C)(C)N + [H],88.2
acetyl,C=CCC(C)(C)C(C)=O,C=C[CH]C(C)(C)C(C)=O + [H],86.0